**Bond lengths and angles (computed, isolated molecules, atoms numbered as in the SMILES, hydrogens last)**

CP(C)c1ccccc1NS(=O)(=O)c1cccc([N+](=O)[O-])c1

bond: length (Å)
C1-P2: 1.834
P2-C3: 1.834
P2-C4: 1.836
C4:C5: 1.399
C5:C6: 1.387
C6:C7: 1.392
C7:C8: 1.386
C8:C9: 1.395
C9-N10: 1.427
N10-S11: 1.646
S11=O12: 1.423
S11=O13: 1.424
S11-C14: 1.769
C14:C15: 1.392
C15:C16: 1.391
C16:C17: 1.389
C17:C18: 1.387
C18-N19: 1.471
N19=O20: 1.220
N19-O21: 1.222
C18:C22: 1.384
C9:C4: 1.403
C22:C14: 1.391

angle: value (degrees)
C1-P2-C3: 100.0
C1-P2-C4: 100.4
C3-P2-C4: 101.0
P2-C4-C5: 122.1
P2-C4-C9: 119.9
C5-C4-C9: 117.9
C4-C5-C6: 121.5
C5-C6-C7: 119.6
C6-C7-C8: 120.3
C7-C8-C9: 119.8
C8-C9-N10: 118.8
C8-C9-C4: 120.9
N10-C9-C4: 120.3
C9-N10-S11: 119.4

CP(C)c1ccccc1Nc1ccccc1

bond: length (Å)
C1-P2: 1.830
P2-C3: 1.839
P2-C4: 1.828
C4:C5: 1.394
C5:C6: 1.391
C6:C7: 1.389
C7:C8: 1.389
C8:C9: 1.396
C9-N10: 1.396
N10-C11: 1.393
C11:C12: 1.399
C12:C13: 1.388
C13:C14: 1.391
C14:C15: 1.391
C15:C16: 1.389
C9:C4: 1.412
C16:C11: 1.398

angle: value (degrees)
C1-P2-C3: 99.7
C1-P2-C4: 102.4
C3-P2-C4: 99.7
P2-C4-C5: 123.8
P2-C4-C9: 117.6
C5-C4-C9: 118.6
C4-C5-C6: 121.5
C5-C6-C7: 119.3
C6-C7-C8: 120.5
C7-C8-C9: 120.3
C8-C9-N10: 122.1
C8-C9-C4: 119.8
N10-C9-C4: 118.1
C9-N10-C11: 127.7

CP(C)c1ccccc1OC[C@H]1CSCC[C@@H]2CCCC[C@H]21

bond: length (Å)
C1-P2: 1.840
P2-C3: 1.836
P2-C4: 1.829
C4:C5: 1.395
C5:C6: 1.392
C6:C7: 1.387
C7:C8: 1.392
C8:C9: 1.391
C9-O10: 1.367
O10-C11: 1.424
C11-C12: 1.523
C12-C13: 1.534
C13-S14: 1.809
S14-C15: 1.810
C15-C16: 1.526
C16-C17: 1.536
C17-C18: 1.529
C18-C19: 1.524
C19-C20: 1.523
C20-C21: 1.526
C21-C22: 1.530
C9:C4: 1.405
C22-C12: 1.539
C22-C17: 1.536

angle: value (degrees)
C1-P2-C3: 98.6
C1-P2-C4: 100.3
C3-P2-C4: 101.0
P2-C4-C5: 124.2
P2-C4-C9: 117.7
C5-C4-C9: 117.9
C4-C5-C6: 121.4
C5-C6-C7: 119.6
C6-C7-C8: 120.3
C7-C8-C9: 119.6
C8-C9-O10: 123.5
C8-C9-C4: 121.2
O10-C9-C4: 115.3
C9-O10-C11: 118.1

CP(C)c1ccccc1S(=O)(=O)COC(F)(F)F

bond: length (Å)
C1-P2: 1.834
P2-C3: 1.835
P2-C4: 1.847
C4:C5: 1.397
C5:C6: 1.392
C6:C7: 1.387
C7:C8: 1.389
C8:C9: 1.392
C9-S10: 1.768
S10=O11: 1.430
S10=O12: 1.434
S10-C13: 1.793
C13-O14: 1.419
O14-C15: 1.345
C15-F16: 1.337
C15-F17: 1.316
C15-F18: 1.335
C9:C4: 1.408

angle: value (degrees)
C1-P2-C3: 99.3
C1-P2-C4: 101.5
C3-P2-C4: 100.5
P2-C4-C5: 121.5
P2-C4-C9: 122.2
C5-C4-C9: 116.3
C4-C5-C6: 121.9
C5-C6-C7: 120.5
C6-C7-C8: 119.2
C7-C8-C9: 119.7
C8-C9-S10: 115.5
C8-C9-C4: 122.4
S10-C9-C4: 122.2
C9-S10-O11: 108.3